# Computed bond dissociation enthalpy by substituent (isolated molecules, 298.15 K, ±0.5 kcal/mol)

substituent      molecule                  product                           bond dissociation enthalpy (kcal/mol)
methylthio       CSc1cscc1C(C)C            CSc1cs[c]c1C(C)C + [H]            116.6
dimethylamino    CC(C)c1cscc1N(C)C         CC(C)c1[c]scc1N(C)C + [H]         116.7
mercapto         CC(C)c1cscc1S             CC(C)c1[c]scc1S + [H]             116.8
isopropyl        CC(C)c1cscc1C(C)C         CC(C)c1[c]scc1C(C)C + [H]         116.8
cyclopropyl      CC(C)c1cscc1C1CC1         CC(C)c1[c]scc1C1CC1 + [H]         116.9
phenyl           CC(C)c1cscc1-c1ccccc1     CC(C)c1[c]scc1-c1ccccc1 + [H]     117.0
formyl           CC(C)c1cscc1C=O           CC(C)c1[c]scc1C=O + [H]           117.3
acetamido        CC(=O)Nc1cscc1C(C)C       CC(=O)Nc1cs[c]c1C(C)C + [H]       117.3
methylsulfonyl   CC(C)c1cscc1S(C)(=O)=O    CC(C)c1[c]scc1S(C)(=O)=O + [H]    117.4
methoxycarbonyl  COC(=O)c1cscc1C(C)C       COC(=O)c1cs[c]c1C(C)C + [H]       117.5
nitro            CC(C)c1cscc1[N+](=O)[O-]  CC(C)c1[c]scc1[N+](=O)[O-] + [H]  117.6
ethynyl          C#Cc1cscc1C(C)C           C#Cc1cs[c]c1C(C)C + [H]           117.6

substituent    molecule          product                     bond dissociation enthalpy (kcal/mol)
4-aminophenyl  C#CCPc1ccc(N)cc1  C#C[CH2] + Nc1ccc([PH])cc1  56.4
vinyl          C#CCPC=C          C#C[CH2] + C=C[PH]          56.9
H              C#CCP             C#C[CH2] + [PH2]            59.7
phenoxy        C#CCPOc1ccccc1    C#C[CH2] + [PH]Oc1ccccc1    59.8
isopropyl      C#CCPC(C)C        C#C[CH2] + CC(C)[PH]        62.3
chloromethyl   C#CCPCCl          C#C[CH2] + [PH]CCl          63.1

substituent      molecule              product                        bond dissociation enthalpy (kcal/mol)
isopropyl        CC(=O)C(C)CCC(C)C     CC(=O)C(C)[CH]CC(C)C + [H]     98.3
H                CCC(C)C(C)=O          C[CH]C(C)C(C)=O + [H]          98.4
acetyl           CC(=O)CCC(C)C(C)=O    CC(=O)C[CH]C(C)C(C)=O + [H]    99.2
phenyl           CC(=O)C(C)CCc1ccccc1  CC(=O)C(C)[CH]Cc1ccccc1 + [H]  99.3
aminomethyl      CC(=O)C(C)CCCN        CC(=O)C(C)[CH]CCN + [H]        99.4
carboxy          CC(=O)C(C)CCC(=O)O    CC(=O)C(C)[CH]CC(=O)O + [H]    99.5
vinyl            C=CCCC(C)C(C)=O       C=CC[CH]C(C)C(C)=O + [H]       99.6
trifluoromethyl  CC(=O)C(C)CCC(F)(F)F  CC(=O)C(C)[CH]CC(F)(F)F + [H]  99.8
dimethylamino    CC(=O)C(C)CCN(C)C     CC(=O)C(C)[CH]CN(C)C + [H]     100.0
acetoxy          CC(=O)OCCC(C)C(C)=O   CC(=O)OC[CH]C(C)C(C)=O + [H]   100.3
fluoro           CC(=O)C(C)CCF         CC(=O)C(C)[CH]CF + [H]         100.3
cyano            CC(=O)C(C)CCC#N       CC(=O)C(C)[CH]CC#N + [H]       101.2